Conformers (computed, gas phase, atoms numbered as in the SMILES, hydrogens last, machine-learned potential, ±0.4 kJ/mol):

C#C[C@@H]1C[C@H](CO)CO1:

conformer: shape, ΔE (kJ/mol)
- 1: C4-C5-C6-O7 -178°; C5-C6-O7-H17 177°, 0.00
- 2: C4-C5-C6-O7 178°; C5-C6-O7-H17 173°, 1.10
- 3: C4-C5-C6-O7 64°; C5-C6-O7-H17 -171°, 3.83
- 4: C4-C5-C6-O7 65°; C5-C6-O7-H17 -180°, 5.40
- 5: C4-C5-C6-O7 67°; C5-C6-O7-H17 -68°, 6.85

C#C[C@@H]1C[C@@H](Cl)CO1:

- 1: differs in other angles, 0.00
- 2: differs in other angles, 2.24